Proton affinities (calculated, gas phase, 298.15 K, machine-learned potential, ±0.03 eV):

CC(=O)Nc1cccc2ccc(OC(C)=O)cc12:

ion formed,atom,proton affinity (eV)
CC(=O)Oc1ccc2cccc(NC(C)=[OH+])c2c1,O,9.564

CC(=O)Nc1cccc2ccc(S(C)(=O)=O)cc12:

ion formed,atom,proton affinity (eV)
CC(=[OH+])Nc1cccc2ccc(S(C)(=O)=O)cc12,O,9.278
CC(=O)Nc1cccc2ccc(S(C)(=O)=[OH+])cc12,O,8.981

CC(=O)Oc1ccc2cccc(C#N)c2c1:

ion formed,atom,proton affinity (eV)
CC(=[OH+])Oc1ccc2cccc(C#N)c2c1,O,8.585
CC(=O)Oc1ccc2cccc(C#[NH+])c2c1,N,8.569

CC(=O)Oc1ccc2cccc(C(=O)O)c2c1:

ion formed,atom,proton affinity (eV)
CC(=O)Oc1ccc2cccc(C(O)=[OH+])c2c1,O,8.945
CC(=[OH+])Oc1ccc2cccc(C(=O)O)c2c1,O,8.856
CC(=O)[OH+]c1ccc2cccc(C(=O)O)c2c1,O,8.016

CC(=O)Oc1ccc2cccc(C(C)=O)c2c1:

ion formed,atom,proton affinity (eV)
CC(=O)Oc1ccc2cccc(C(C)=[OH+])c2c1,O,9.259
CC(=O)c1cccc2ccc(OC(C)=[OH+])cc12,O,8.920
CC(=O)[OH+]c1ccc2cccc(C(C)=O)c2c1,O,8.070

CC(=O)Oc1ccc2cccc(C(C)C)c2c1:

ion formed,atom,proton affinity (eV)
CC(=[OH+])Oc1ccc2cccc(C(C)C)c2c1,O,8.831
CC(=O)[OH+]c1ccc2cccc(C(C)C)c2c1,O,8.005

CC(=O)Oc1ccc2cccc(C(F)(F)F)c2c1:

ion formed,atom,proton affinity (eV)
CC(=[OH+])Oc1ccc2cccc(C(F)(F)F)c2c1,O,8.663
CC(=O)[OH+]c1ccc2cccc(C(F)(F)F)c2c1,O,7.848

CC(=O)Oc1ccc2cccc(C=O)c2c1:

ion formed,atom,proton affinity (eV)
CC(=O)Oc1ccc2cccc(C=[OH+])c2c1,O,9.011
CC(=O)[OH+]c1ccc2cccc(C=O)c2c1,O,7.968